**Enthalpies of isomers (computed, gas phase, 298.15 K)**

C9H15NO2 (±0.2 kcal/mol):

isomer	relative enthalpy (kcal/mol)
CC(=O)CC(=O)/C=C/CN(C)C	0.0
CC(=O)CC(=O)/C=C\CN(C)C	2.2

C16H16O (±0.3 kcal/mol):

isomer	relative enthalpy (kcal/mol)
COc1ccc(/C=C/c2ccc(C)cc2)cc1	0.0
COc1ccc(/C=C\c2ccc(C)cc2)cc1	3.1

C13H20N2O3S2 (±0.3 kcal/mol):

isomer	relative enthalpy (kcal/mol)
CO[C@]1(SCCOc2csnn2)C[C@H]2CC[C@H](O)[C@H]2C1	0.0
CO[C@]1(SCCOc2csnn2)C[C@H]2CC[C@@H](O)[C@H]2C1	1.1
CO[C@]1(SCCOc2csnn2)C[C@@H]2CC[C@@H](O)[C@H]2C1	7.7
CO[C@]1(SCCOc2csnn2)C[C@H]2CC[C@H](O)[C@@H]2C1	8.9

C14H16ClFN2O3 (±0.3 kcal/mol):

isomer	relative enthalpy (kcal/mol)
C#C[C@H]1C[C@](Cl)(N[C@H]2CCc3oc(NO)cc3C2)[C@@H](F)O1	0.0
C#C[C@H]1C[C@](Cl)(N[C@H]2CCc3oc(NO)cc3C2)[C@H](F)O1	0.9
C#C[C@H]1C[C@](Cl)(N[C@@H]2CCc3oc(NO)cc3C2)[C@@H](F)O1	1.1
C#C[C@H]1C[C@@](Cl)(N[C@H]2CCc3oc(NO)cc3C2)[C@H](F)O1	2.8

C10H22Si (±0.5 kcal/mol):

isomer	relative enthalpy (kcal/mol)
C[Si](C)(C)[C@@H]1CC[C@@H](C)CC1	0.0
CC[C@H]1CC[C@H]([Si](C)(C)C)C1	5.6
C/C(=C\[Si](C)(C)C)C(C)(C)C	15.3
C[Si](C)(C)CCCC1CCC1	24.8
CC(C)(C[Si](C)(C)C)C1CC1	25.5

C7H7NO (±0.19 kcal/mol):

isomer	relative enthalpy (kcal/mol)
C#C[C@H](C#N)C[C@@H]1CO1	0.0
C#C[C@H](C#N)C[C@H]1CO1	0.1